Calculated bond dissociation enthalpies (isolated molecules, 298.15 K, some bonds left out, ±2 kJ/mol)

**CP(C)c1cncc2cccc(C#Cc3ccccn3)c12**

bond: radicals formed; bond dissociation enthalpy (kJ/mol)
C-H: CP(C)c1cncc2cccc(C#Cc3[c]cccn3)c12 + [H] (hydrogen atom); 478.5
C-H: CP(C)c1cncc2cc[c]c(C#Cc3ccccn3)c12 + [H] (hydrogen atom); 476.3
C-H: CP(C)c1cncc2cccc(C#Cc3cc[c]cn3)c12 + [H] (hydrogen atom); 474.8
C-H: CP(C)c1cncc2[c]ccc(C#Cc3ccccn3)c12 + [H] (hydrogen atom); 474.8
C-H: CP(C)c1cncc2c[c]cc(C#Cc3ccccn3)c12 + [H] (hydrogen atom); 474.1
C-H: CP(C)c1cncc2cccc(C#Cc3c[c]ccn3)c12 + [H] (hydrogen atom); 468.6
C-H: CP(C)c1cncc2cccc(C#Cc3ccc[c]n3)c12 + [H] (hydrogen atom); 448.2
C-H: CP(C)c1[c]ncc2cccc(C#Cc3ccccn3)c12 + [H] (hydrogen atom); 445.0
C-H: CP(C)c1cn[c]c2cccc(C#Cc3ccccn3)c12 + [H] (hydrogen atom); 444.3
C-H: [CH2]P(C)c1cncc2cccc(C#Cc3ccccn3)c12 + [H] (hydrogen atom); 410.7
C-P: C[P]C + C(#Cc1cccc2cnc[c]c12)c1ccccn1; 348.8
C-P: [CH3] (methyl radical) + C[P]c1cncc2cccc(C#Cc3ccccn3)c12; 298.2

**CP(C)c1cncnc1**

C-H: CP(C)c1cn[c]nc1 + [H] (hydrogen atom); 452.9
C-H: CP(C)c1[c]ncnc1 + [H] (hydrogen atom); 438.2
C-H: [CH2]P(C)c1cncnc1 + [H] (hydrogen atom); 404.5
C-P: C[P]C + [c]1cncnc1; 360.3
C-P: [CH3] (methyl radical) + C[P]c1cncnc1; 293.3

**CP(C)c1cnnc2cnccc12**

C-H: CP(C)c1cnnc2cnc[c]c12 + [H] (hydrogen atom); 465.5
C-H: CP(C)c1[c]nnc2cnccc12 + [H] (hydrogen atom); 455.7
C-H: CP(C)c1cnnc2cn[c]cc12 + [H] (hydrogen atom); 451.6
C-H: CP(C)c1cnnc2[c]nccc12 + [H] (hydrogen atom); 447.7
C-H: [CH2]P(C)c1cnnc2cnccc12 + [H] (hydrogen atom); 405.6
C-P: C[P]C + [c]1cnnc2cnccc12; 352.0
C-P: [CH3] (methyl radical) + C[P]c1cnnc2cnccc12; 291.1

**CP(C)c1cnncn1**

C-H: CP(C)c1cnn[c]n1 + [H] (hydrogen atom); 459.1
C-H: CP(C)c1[c]nncn1 + [H] (hydrogen atom); 458.3
C-H: [CH2]P(C)c1cnncn1 + [H] (hydrogen atom); 407.4
C-P: C[P]C + [c]1cnncn1; 329.1
C-P: [CH3] (methyl radical) + C[P]c1cnncn1; 295.4

**CP(C)c1cnno1**

C-H: CP(C)c1[c]nno1 + [H] (hydrogen atom); 510.3
C-H: [CH2]P(C)c1cnno1 + [H] (hydrogen atom); 414.6
C-P: [CH3] (methyl radical) + C[P]c1cnno1; 297.1

**CP(C)c1cnns1**

C-H: CP(C)c1[c]nns1 + [H] (hydrogen atom); 487.2
C-H: [CH2]P(C)c1cnns1 + [H] (hydrogen atom); 409.8
C-P: C[P]C + [c]1cnns1; 393.0
C-P: [CH3] (methyl radical) + C[P]c1cnns1; 293.8

**CP(C)c1coc(S)c1**

C-H: CP(C)c1[c]c(S)oc1 + [H] (hydrogen atom); 502.6
C-H: CP(C)c1[c]oc(S)c1 + [H] (hydrogen atom); 497.6
C-H: [CH2]P(C)c1coc(S)c1 + [H] (hydrogen atom); 411.2
C-S: CP(C)c1c[c]oc1 + [SH] (sulfanyl radical); 390.6
C-P: C[P]C + Sc1c[c]co1; 390.5
S-H: CP(C)c1coc([S])c1 + [H] (hydrogen atom); 303.2
C-P: [CH3] (methyl radical) + C[P]c1coc(S)c1; 293.7